## Calculated conformers (gas phase, atoms numbered as in the SMILES, hydrogens last, from a machine-learned potential, ±0.1 kcal/mol)

### CC#C[C@H](O)CB(O)O

conformer: shape | energy above the lowest (kcal/mol)
1: C3-C4-O5-H14 50°; C3-C4-C6-B7 64°; C4-C6-B7-O8 -149°; C6-B7-O8-H17 -177°; C6-B7-O9-H18 -1°; hydrogen bond O9-H···O5 1.95 Å | 0.00
2: C3-C4-O5-H14 -56°; C3-C4-C6-B7 63°; C4-C6-B7-O8 -32°; C6-B7-O8-H17 -6°; C6-B7-O9-H18 178° | 2.19
3: C3-C4-O5-H14 49°; C3-C4-C6-B7 62°; C4-C6-B7-O8 -149°; C6-B7-O8-H17 3°; C6-B7-O9-H18 -1°; hydrogen bond O9-H···O5 1.96 Å | 2.63
4: C3-C4-O5-H14 -54°; C3-C4-C6-B7 -61°; C4-C6-B7-O8 -79°; C6-B7-O8-H17 177°; C6-B7-O9-H18 -4° | 4.28
5: C3-C4-O5-H14 -58°; C3-C4-C6-B7 -60°; C4-C6-B7-O8 -148°; C6-B7-O8-H17 3°; C6-B7-O9-H18 1° | 4.39

### NCC/C(O)=C/C1CCC1

1: H11-N1-C2-C3 -168°; N1-C2-C3-C4 68°; C2-C3-C4-O5 -52°; C3-C4-O5-H17 15°; C4-C6-C7-C8 128°; hydrogen bond O5-H···N1 1.87 Å | 0.00
2: H11-N1-C2-C3 74°; N1-C2-C3-C4 68°; C2-C3-C4-O5 -53°; C3-C4-O5-H17 16°; C4-C6-C7-C8 -54°; hydrogen bond O5-H···N1 1.87 Å | 1.25
3: H11-N1-C2-C3 -175°; N1-C2-C3-C4 66°; C2-C3-C4-O5 67°; C3-C4-O5-H17 179°; C4-C6-C7-C8 76° | 3.96
4: H11-N1-C2-C3 55°; N1-C2-C3-C4 -62°; C2-C3-C4-O5 -64°; C3-C4-O5-H17 -178°; C4-C6-C7-C8 -79° | 4.00

### NCC/C(O)=C\C1CCC1

1: H11-N1-C2-C3 74°; N1-C2-C3-C4 68°; C2-C3-C4-O5 -53°; C3-C4-O5-H17 17°; C4-C6-C7-C8 129°; hydrogen bond O5-H···N1 1.87 Å | 0.00
2: H11-N1-C2-C3 -62°; N1-C2-C3-C4 -66°; C2-C3-C4-O5 -76°; C3-C4-O5-H17 176°; C4-C6-C7-C8 130° | 2.19

### CNc1cc(NO)c([C@H](N)NC(=O)c2cc[nH]n2)cn1

1: C1-N2-C3-C4 15°; C4-C5-N6-O7 21°; C5-N6-O7-H27 -123°; C5-C8-C9-N10 54°; C8-C9-N10-H29 177°; hydrogen bond N6-H···N10 2.10 Å | 0.00
2: C1-N2-C3-C4 -168°; C4-C5-N6-O7 20°; C5-N6-O7-H27 -122°; C5-C8-C9-N10 55°; C8-C9-N10-H29 176°; hydrogen bond N6-H···N10 2.12 Å | 0.24
3: C1-N2-C3-C4 -16°; C4-C5-N6-O7 15°; C5-N6-O7-H27 -122°; C5-C8-C9-N10 -144°; C8-C9-N10-H29 167°; hydrogen bond N6-H···O13 1.90 Å | 0.98
4: C1-N2-C3-C4 17°; C4-C5-N6-O7 15°; C5-N6-O7-H27 -122°; C5-C8-C9-N10 -145°; C8-C9-N10-H29 49°; hydrogen bond N6-H···O13 1.89 Å | 1.07
5: C1-N2-C3-C4 168°; C4-C5-N6-O7 -18°; C5-N6-O7-H27 121°; C5-C8-C9-N10 -56°; C8-C9-N10-H29 -65°; hydrogen bond N6-H···N10 2.04 Å | 1.40

### Nc1ccc(/C=N/O)c(N)c1

1: H12-N1-C2-C3 157°; C4-C5-C6-N7 178°; C6-N7-O8-H17 -178°; C5-C9-N10-H18 161°; hydrogen bond N10-H···N7 2.00 Å | 0.00
2: H12-N1-C2-C3 -25°; C4-C5-C6-N7 -21°; C6-N7-O8-H17 179°; C5-C9-N10-H18 -38° | 4.41

### CC(=O)N[C@H](O)C[C@H]1CNc2ncccc21

1: C1-C2-N4-C5 175°; C2-N4-C5-O6 -58°; N4-C5-O6-H22 63°; N4-C5-C7-C8 82°; C5-C7-C8-C9 -174°; hydrogen bond O6-H···O3 2.12 Å | 0.00
2: C1-C2-N4-C5 -178°; C2-N4-C5-O6 -61°; N4-C5-O6-H22 62°; N4-C5-C7-C8 -53°; C5-C7-C8-C9 -45°; hydrogen bond O6-H···O3 2.15 Å | 1.48
3: C1-C2-N4-C5 176°; C2-N4-C5-O6 -57°; N4-C5-O6-H22 61°; N4-C5-C7-C8 65°; C5-C7-C8-C9 72°; hydrogen bond O6-H···O3 2.10 Å | 1.48
4: C1-C2-N4-C5 174°; C2-N4-C5-O6 -160°; N4-C5-O6-H22 170°; N4-C5-C7-C8 -175°; C5-C7-C8-C9 -66° | 1.54
5: C1-C2-N4-C5 176°; C2-N4-C5-O6 -110°; N4-C5-O6-H22 70°; N4-C5-C7-C8 -63°; C5-C7-C8-C9 -179° | 1.89